**Torsional energies, computed (gas phase, the rest relaxed at each angle, atoms numbered as in the SMILES, hydrogens last, ±0.4 kJ/mol)**

O=[N+]([O-])c1ccc(C2=CCCC2)cc1

C6-C7-C8-C9 angle (degrees): energy (kJ/mol)
0: 1
30: 1
60: 8
90: 14
120: 8
150: 1
180: 1
210: 1
240: 8
270: 14
300: 8
330: 1

CC(C)(C)C1=NCCO1

C1-C2-C5-N6 angle (degrees): energy (kJ/mol)
0: 0
30: 3
60: 7
90: 3
120: 0
150: 3
180: 7
210: 3
240: 0
270: 3
300: 7
330: 3

Clc1nccc([C@@H]2CO2)n1

C5-C6-C7-C8 angle (degrees): energy (kJ/mol)
0: 13
30: 3
60: 0
90: 5
120: 13
150: 13
180: 8
210: 7
240: 13
270: 21
300: 22
330: 18

O=c1cc([N+](=O)[O-])[nH]c(=O)[nH]1

C3-C4-N5-O6 angle (degrees): energy (kJ/mol)
0: 0
30: 6
60: 21
90: 30
120: 21
150: 6
180: 0
210: 6
240: 21
270: 30
300: 21
330: 6